Computed conformers of CC(C)(C)C[C@H]1CC[C@H]2CCCCCO[C@@H]2C1 (isolated molecules, atoms numbered as in the SMILES, hydrogens last, machine-learned potential, ±0.1 kcal/mol)

conformer: shape | relative energy (kcal/mol)
1: C1-C2-C5-C6 -57°; C2-C5-C6-C7 103°; C5 on C6 axial; C10 on C9 equatorial; O15 on C16 equatorial | 0.00
2: C1-C2-C5-C6 176°; C2-C5-C6-C7 134°; C5 on C6 axial; C10 on C9 equatorial; O15 on C16 equatorial | 0.14
3: C1-C2-C5-C6 -40°; C2-C5-C6-C7 177°; C5 on C6 axial; C10 on C9 equatorial; O15 on C16 equatorial | 1.01
4: C1-C2-C5-C6 68°; C2-C5-C6-C7 93° | 3.04
5: C1-C2-C5-C6 -47°; C2-C5-C6-C7 172° | 3.11